Computed conformers (gas phase, atoms numbered as in the SMILES, hydrogens last, from a machine-learned potential, ±0.1 kcal/mol):

Cc1cc(C#N)c([C@H](O)[C@H]2C[C@@H](/C=N\c3cnncn3)CN2)cn1

conformer,shape,energy above the lowest (kcal/mol)
1,C4-C7-C8-O9 -164°; C7-C8-O9-H30 -167°; C7-C8-C10-C11 55°; C11-C12-C13-N14 -138°; C13-N14-C15-C16 126°; hydrogen bond O9-H···N22 2.14 Å,0.00
2,C4-C7-C8-O9 -163°; C7-C8-O9-H30 -168°; C7-C8-C10-C11 55°; C11-C12-C13-N14 -109°; C13-N14-C15-C16 -128°; hydrogen bond O9-H···N22 2.14 Å,0.14
3,C4-C7-C8-O9 -163°; C7-C8-O9-H30 -159°; C7-C8-C10-C11 59°; C11-C12-C13-N14 -139°; C13-N14-C15-C16 128°; hydrogen bond O9-H···N22 2.15 Å,0.91
4,C4-C7-C8-O9 -150°; C7-C8-O9-H30 66°; C7-C8-C10-C11 -175°; C11-C12-C13-N14 -114°; C13-N14-C15-C16 -124°,2.20
5,C4-C7-C8-O9 -158°; C7-C8-O9-H30 76°; C7-C8-C10-C11 63°; C11-C12-C13-N14 -139°; C13-N14-C15-C16 128°,3.39

Cc1cc(C#N)c([C@H](O)[C@@H]2C[C@H](/C=N\c3cnncn3)CN2)cn1

conformer,shape,energy above the lowest (kcal/mol)
1,C4-C7-C8-O9 -138°; C7-C8-O9-H30 -162°; C7-C8-C10-C11 -69°; C11-C12-C13-N14 140°; C13-N14-C15-C16 -125°; hydrogen bond O9-H···N22 2.12 Å,0.00
2,C4-C7-C8-O9 -163°; C7-C8-O9-H30 -88°; C7-C8-C10-C11 -169°; C11-C12-C13-N14 143°; C13-N14-C15-C16 -125°; hydrogen bond O9-H···N22 2.07 Å,1.25
3,C4-C7-C8-O9 -151°; C7-C8-O9-H30 63°; C7-C8-C10-C11 62°; C11-C12-C13-N14 -71°; C13-N14-C15-C16 104°,2.28
4,C4-C7-C8-O9 -146°; C7-C8-O9-H30 -157°; C7-C8-C10-C11 -64°; C11-C12-C13-N14 142°; C13-N14-C15-C16 -128°; hydrogen bond O9-H···N22 2.24 Å,2.59
5,C4-C7-C8-O9 -140°; C7-C8-O9-H30 69°; C7-C8-C10-C11 -60°; C11-C12-C13-N14 104°; C13-N14-C15-C16 129°,2.67

Cc1cc(/C(=N/c2nnns2)C(=O)O)c(P(C)C)o1

conformer,shape,energy above the lowest (kcal/mol)
1,C3-C4-C5-N6 -167°; C5-N6-C7-N8 -51°; C4-C5-C12-O13 -52°; C5-C12-O14-H24 178°; C4-C15-P16-C17 172°,0.00
2,C3-C4-C5-N6 -15°; C5-N6-C7-N8 -51°; C4-C5-C12-O13 -55°; C5-C12-O14-H24 178°; C4-C15-P16-C17 110°,0.18
3,C3-C4-C5-N6 169°; C5-N6-C7-N8 -46°; C4-C5-C12-O13 120°; C5-C12-O14-H24 -177°; C4-C15-P16-C17 -176°,1.33

Cc1cc(/C(=N\c2nnns2)C(=O)O)c(P(C)C)o1

conformer,shape,energy above the lowest (kcal/mol)
1,C3-C4-C5-N6 43°; C5-N6-C7-N8 -104°; C4-C5-C12-O13 4°; C5-C12-O14-H24 -2°; C4-C15-P16-C17 -117°; hydrogen bond O14-H···N6 1.98 Å,0.00
2,C3-C4-C5-N6 -39°; C5-N6-C7-N8 -61°; C4-C5-C12-O13 -7°; C5-C12-O14-H24 2°; C4-C15-P16-C17 -139°; hydrogen bond O14-H···N6 1.98 Å,0.94